# Conformers (computed, gas phase, atoms numbered as in the SMILES, hydrogens last, from a machine-learned potential, ±0.1 kcal/mol)

## NN[C@@]12CNCCC[C@H]1CCN[C@H](OCCS)C2

conformer  shape                                                                                                  ΔE (kcal/mol)
1          H19-N1-N2-C3 157°; N1-N2-C3-C4 54°; N12-C13-O14-C15 70°; C13-O14-C15-C16 84°; O14-C15-C16-S17 61°      0.00
2          H19-N1-N2-C3 -42°; N1-N2-C3-C4 53°; N12-C13-O14-C15 70°; C13-O14-C15-C16 89°; O14-C15-C16-S17 178°     2.65
3          H19-N1-N2-C3 158°; N1-N2-C3-C4 55°; N12-C13-O14-C15 73°; C13-O14-C15-C16 -175°; O14-C15-C16-S17 -179°  2.92
4          H19-N1-N2-C3 -43°; N1-N2-C3-C4 53°; N12-C13-O14-C15 66°; C13-O14-C15-C16 -174°; O14-C15-C16-S17 61°    3.32
5          H19-N1-N2-C3 -84°; N1-N2-C3-C4 50°; N12-C13-O14-C15 85°; C13-O14-C15-C16 -147°; O14-C15-C16-S17 66°    3.63

## C=CO[C@@H](/C=C\C(F)F)CC(=O)O

conformer  shape                                                                                        ΔE (kcal/mol)
1          C1-C2-O3-C4 2°; C2-O3-C4-C5 75°; O3-C4-C5-C6 -143°; C5-C6-C7-F8 38°; O3-C4-C10-C11 171°      0.00
2          C1-C2-O3-C4 -3°; C2-O3-C4-C5 76°; O3-C4-C5-C6 -157°; C5-C6-C7-F8 143°; O3-C4-C10-C11 68°     0.36
3          C1-C2-O3-C4 -6°; C2-O3-C4-C5 75°; O3-C4-C5-C6 30°; C5-C6-C7-F8 -178°; O3-C4-C10-C11 172°     0.73
4          C1-C2-O3-C4 -1°; C2-O3-C4-C5 77°; O3-C4-C5-C6 -150°; C5-C6-C7-F8 73°; O3-C4-C10-C11 68°      1.20
5          C1-C2-O3-C4 157°; C2-O3-C4-C5 162°; O3-C4-C5-C6 -136°; C5-C6-C7-F8 115°; O3-C4-C10-C11 168°  1.57